Reaction energies (computed, isolated molecules, 298.15 K, machine-learned potential, ±0.8 kcal/mol)

{"reaction": "CC(=O)OCCc1ccccc1Cl + Cl -> CC(=O)OCCc1ccccc1 + ClCl", "reaction_enthalpy_kcal_per_mol": 29.9}
{"reaction": "CC(=O)OCCc1ccc(Cl)cc1 + Cl -> CC(=O)OCCc1ccccc1 + ClCl", "reaction_enthalpy_kcal_per_mol": 29.4}
{"reaction": "CCc1ccccc1 + COC(C)=O -> CC(=O)OCCc1ccccc1 + C", "reaction_enthalpy_kcal_per_mol": -5.6}
{"reaction": "CC(=O)O + OCCc1ccccc1 -> CC(=O)OCCc1ccccc1 + O", "reaction_enthalpy_kcal_per_mol": -3.6}
{"reaction": "CC(=O)OCC(Cl)c1ccccc1 + Cl -> CC(=O)OCCc1ccccc1 + ClCl", "reaction_enthalpy_kcal_per_mol": 28.9}
{"reaction": "CC(=O)OCCc1cccc([N+](=O)[O-])c1 + O -> CC(=O)OCCc1ccccc1 + O[N+](=O)[O-]", "reaction_enthalpy_kcal_per_mol": 30.8}
{"reaction": "CC + O=COCCc1ccccc1 -> CC(=O)OCCc1ccccc1 + C", "reaction_enthalpy_kcal_per_mol": -9.9}
{"reaction": "CC(=O)OCCc1ccccc1[N+](=O)[O-] + O -> CC(=O)OCCc1ccccc1 + O[N+](=O)[O-]", "reaction_enthalpy_kcal_per_mol": 29.0}
{"reaction": "CSc1cccc2cc(Cl)c(Br)cc12 + Cl -> CSc1cccc2ccc(Br)cc12 + ClCl", "reaction_enthalpy_kcal_per_mol": 27.0}
{"reaction": "CS(=O)c1cccc2ccc(Br)cc12 + O -> CSc1cccc2ccc(Br)cc12 + OO", "reaction_enthalpy_kcal_per_mol": 50.7}
{"reaction": "CSc1cccc2ccc(Cl)cc12 + Br -> CSc1cccc2ccc(Br)cc12 + Cl", "reaction_enthalpy_kcal_per_mol": -1.1}
{"reaction": "CSc1c([N+](=O)[O-])ccc2ccc(Br)cc12 + O -> CSc1cccc2ccc(Br)cc12 + O[N+](=O)[O-]", "reaction_enthalpy_kcal_per_mol": 25.2}
{"reaction": "CSc1ccc([N+](=O)[O-])c2ccc(Br)cc12 + O -> CSc1cccc2ccc(Br)cc12 + O[N+](=O)[O-]", "reaction_enthalpy_kcal_per_mol": 25.8}
{"reaction": "CSc1cccc2ccc(Br)c(Cl)c12 + Cl -> CSc1cccc2ccc(Br)cc12 + ClCl", "reaction_enthalpy_kcal_per_mol": 18.1}
{"reaction": "ClCSc1cccc2ccc(Br)cc12 + Cl -> CSc1cccc2ccc(Br)cc12 + ClCl", "reaction_enthalpy_kcal_per_mol": 27.2}
{"reaction": "NC(CCl)c1snnc1S + Cl -> CC(N)c1snnc1S + ClCl", "reaction_enthalpy_kcal_per_mol": 26.8}
{"reaction": "CC + NCc1snnc1S -> CC(N)c1snnc1S + C", "reaction_enthalpy_kcal_per_mol": -6.9}
{"reaction": "CC(N)(Cl)c1snnc1S + Cl -> CC(N)c1snnc1S + ClCl", "reaction_enthalpy_kcal_per_mol": 32.6}